## Heats of reaction, computed (isolated molecules, 298.15 K, machine-learned potential, ±0.5 kcal/mol)

reaction	type	ΔH (kcal/mol)
CC=C=CP(C)C + hydrogen chloride (Cl) = CCC(Cl)=CP(C)C	addition of hydrogen chloride to the C=C bond	-25.4
CC=C=CSC + water (O) = CSC=CC(C)O	addition of water to the C=C bond	-20.4
CC=C=C[SiH3] + hydrogen bromide (Br) = CC=CC([SiH3])Br	addition of hydrogen bromide to the C=C bond	-24.4